Conformers of CC#CCCCOc1ccccc1 (computed, gas phase, atoms numbered as in the SMILES, hydrogens last, machine-learned potential, ±0.1 kcal/mol)

conformer: shape | ΔE (kcal/mol)
1: C3-C4-C5-C6 -61°; C4-C5-C6-O7 -62°; C5-C6-O7-C8 178°; C6-O7-C8-C9 2° | 0.00
2: C3-C4-C5-C6 -63°; C4-C5-C6-O7 -64°; C5-C6-O7-C8 180°; C6-O7-C8-C9 -1° | 0.01
3: C3-C4-C5-C6 -63°; C4-C5-C6-O7 -64°; C5-C6-O7-C8 180°; C6-O7-C8-C9 179° | 0.01
4: C3-C4-C5-C6 176°; C4-C5-C6-O7 62°; C5-C6-O7-C8 -179°; C6-O7-C8-C9 179° | 0.64
5: C3-C4-C5-C6 62°; C4-C5-C6-O7 179°; C5-C6-O7-C8 -179°; C6-O7-C8-C9 -1° | 0.73